Computed conformers (isolated molecules, atoms numbered as in the SMILES, hydrogens last, machine-learned potential, ±0.004 eV):

CC(=O)Cc1ccc([Si](C)(C)C)cc1

conformer: shape, ΔE (eV)
- 1: C1-C2-C4-C5 -60°; C2-C4-C5-C6 -69°; C7-C8-Si9-C10 1°, 0.000
- 2: C1-C2-C4-C5 61°; C2-C4-C5-C6 -112°; C7-C8-Si9-C10 -78°, 0.004
- 3: C1-C2-C4-C5 53°; C2-C4-C5-C6 72°; C7-C8-Si9-C10 89°, 0.008
- 4: C1-C2-C4-C5 -164°; C2-C4-C5-C6 -67°; C7-C8-Si9-C10 -128°, 0.047
- 5: C1-C2-C4-C5 -176°; C2-C4-C5-C6 100°; C7-C8-Si9-C10 34°, 0.054

CC(=O)Nc1ccc(-c2ccncc2)cc1

- 1: C1-C2-N4-C5 -177°; C2-N4-C5-C6 -3°; C7-C8-C9-C10 35°, 0.000
- 2: C1-C2-N4-C5 -2°; C2-N4-C5-C6 -135°; C7-C8-C9-C10 37°, 0.122

CC(=O)Nc1ccc(C(C)C)cc1

- 1: C1-C2-N4-C5 -177°; C2-N4-C5-C6 178°; C7-C8-C9-C10 -63°, 0.000
- 2: C1-C2-N4-C5 -4°; C2-N4-C5-C6 -130°; C7-C8-C9-C10 -62°, 0.093
- 3: C1-C2-N4-C5 -2°; C2-N4-C5-C6 -133°; C7-C8-C9-C10 113°, 0.094

CC(=O)Nc1ccc(CCO)cc1

- 1: C1-C2-N4-C5 -176°; C2-N4-C5-C6 -2°; C7-C8-C9-C10 -81°; C8-C9-C10-O11 -62°; C9-C10-O11-H24 59°, 0.000
- 2: C1-C2-N4-C5 177°; C2-N4-C5-C6 5°; C7-C8-C9-C10 -86°; C8-C9-C10-O11 180°; C9-C10-O11-H24 -179°, 0.053
- 3: C1-C2-N4-C5 -176°; C2-N4-C5-C6 177°; C7-C8-C9-C10 -81°; C8-C9-C10-O11 68°; C9-C10-O11-H24 -173°, 0.061
- 4: C1-C2-N4-C5 -176°; C2-N4-C5-C6 173°; C7-C8-C9-C10 -96°; C8-C9-C10-O11 -68°; C9-C10-O11-H24 172°, 0.076
- 5: C1-C2-N4-C5 -179°; C2-N4-C5-C6 1°; C7-C8-C9-C10 96°; C8-C9-C10-O11 66°; C9-C10-O11-H24 70°, 0.090

CC(=O)Nc1ccc(S(C)(=O)=O)cc1

- 1: C1-C2-N4-C5 -176°; C2-N4-C5-C6 -7°; C7-C8-S9-C10 86°, 0.000
- 2: C1-C2-N4-C5 -1°; C2-N4-C5-C6 -142°; C7-C8-S9-C10 -92°, 0.139
- 3: C1-C2-N4-C5 1°; C2-N4-C5-C6 143°; C7-C8-S9-C10 -91°, 0.140

CC(=O)Oc1ccc(-c2ccccc2)cc1

- 1: C1-C2-O4-C5 -179°; C2-O4-C5-C6 -64°; C7-C8-C9-C10 -39°, 0.000
- 2: C1-C2-O4-C5 2°; C2-O4-C5-C6 -97°; C7-C8-C9-C10 -40°, 0.161
- 3: C1-C2-O4-C5 0°; C2-O4-C5-C6 -91°; C7-C8-C9-C10 88°, 0.256